Conformers (calculated, isolated molecules, atoms numbered as in the SMILES, hydrogens last, ±0.4 kJ/mol)

**OB(O)[C@H]1CNC[C@@]2(C(F)F)SC[C@@H]12**

| conformer | shape | relative energy (kJ/mol) |
| --- | --- | --- |
| 1 | H15-O1-B2-O3 1°; O1-B2-O3-H16 -1°; O1-B2-C4-C5 -146°; C7-C8-C9-F10 -58°; B2 on C4 equatorial; C9 on C8 axial; S12 on C8 axial; C13 on C14 axial | 0.0 |
| 2 | H15-O1-B2-O3 0°; O1-B2-O3-H16 179°; O1-B2-C4-C5 -32°; C7-C8-C9-F10 -64° | 2.3 |
| 3 | H15-O1-B2-O3 -1°; O1-B2-O3-H16 -179°; O1-B2-C4-C5 10°; C7-C8-C9-F10 64° | 10.5 |
| 4 | H15-O1-B2-O3 0°; O1-B2-O3-H16 1°; O1-B2-C4-C5 57°; C7-C8-C9-F10 63° | 12.2 |

**Cc1ccc(/C=N/Cc2ccco2)cc1**

| conformer | shape | relative energy (kJ/mol) |
| --- | --- | --- |
| 1 | C4-C5-C6-N7 -180°; C6-N7-C8-C9 -113°; N7-C8-C9-C10 -110° | 0.0 |
| 2 | C4-C5-C6-N7 -179°; C6-N7-C8-C9 -121°; N7-C8-C9-C10 7° | 0.5 |
| 3 | C4-C5-C6-N7 3°; C6-N7-C8-C9 126°; N7-C8-C9-C10 0° | 0.8 |
| 4 | C4-C5-C6-N7 -1°; C6-N7-C8-C9 -120°; N7-C8-C9-C10 106° | 2.6 |

**Cc1ccc(/C=N\Cc2ccco2)cc1**

| conformer | shape | relative energy (kJ/mol) |
| --- | --- | --- |
| 1 | C4-C5-C6-N7 40°; C6-N7-C8-C9 -101°; N7-C8-C9-C10 4° | 0.0 |
| 2 | C4-C5-C6-N7 -143°; C6-N7-C8-C9 -102°; N7-C8-C9-C10 7° | 0.0 |
| 3 | C4-C5-C6-N7 -135°; C6-N7-C8-C9 -115°; N7-C8-C9-C10 -110° | 1.0 |
| 4 | C4-C5-C6-N7 49°; C6-N7-C8-C9 -115°; N7-C8-C9-C10 -115° | 1.2 |
| 5 | C4-C5-C6-N7 -144°; C6-N7-C8-C9 150°; N7-C8-C9-C10 4° | 2.2 |